Conformers (computed, isolated molecules, atoms numbered as in the SMILES, hydrogens last, from a machine-learned potential, ±0.4 kJ/mol)

O=C(O[C@@H]1C[C@@H]2OCN[C@@H]2[C@H]2CCC[C@@H]21)c1[nH]cc2c1CCCO2:

conformer  shape                                                                                                                                                                                         ΔE (kJ/mol)
1          O1-C2-O3-C4 0°; C2-O3-C4-C5 -136°; O1-C2-C16-N17 2°; O3 on C4 axial; O7 on C6 axial; N9 on C10 equatorial; C12 on C11 equatorial; C14 on C15 equatorial                                       0.00
2          O1-C2-O3-C4 -6°; C2-O3-C4-C5 -138°; O1-C2-C16-N17 174°; O3 on C4 axial; O7 on C6 axial; N9 on C10 equatorial; C12 on C11 equatorial; C14 on C15 equatorial                                    3.85
3          O1-C2-O3-C4 -29°; C2-O3-C4-C5 -102°; O1-C2-C16-N17 162°; O3 on C4 axial; O7 on C6 axial; N9 on C10 equatorial; C12 on C11 equatorial; C14 on C15 equatorial; hydrogen bond N17-H···O7 2.10 Å  3.89
4          O1-C2-O3-C4 -6°; C2-O3-C4-C5 -137°; O1-C2-C16-N17 174°; O3 on C4 axial; O7 on C6 axial; N9 on C10 equatorial; C12 on C11 equatorial; C14 on C15 equatorial                                    4.08
5          O1-C2-O3-C4 -2°; C2-O3-C4-C5 -120°; O1-C2-C16-N17 0°; O3 on C4 axial; O7 on C6 axial; N9 on C10 equatorial; C12 on C11 equatorial; C14 on C15 equatorial                                      6.14

O=C(O[C@@H]1C[C@@H]2OCN[C@H]2[C@H]2CCC[C@H]21)c1[nH]cc2c1CCCO2:

conformer  shape                                                                                                                                                            ΔE (kJ/mol)
1          O1-C2-O3-C4 -1°; C2-O3-C4-C5 -87°; O1-C2-C16-N17 1°; O3 on C4 equatorial; O7 on C6 equatorial; N9 on C10 equatorial; C12 on C11 axial; C14 on C15 equatorial     0.00
2          O1-C2-O3-C4 0°; C2-O3-C4-C5 -84°; O1-C2-C16-N17 0°; O3 on C4 equatorial; O7 on C6 equatorial; N9 on C10 equatorial; C12 on C11 axial; C14 on C15 equatorial      0.07
3          O1-C2-O3-C4 -2°; C2-O3-C4-C5 -93°; O1-C2-C16-N17 179°; O3 on C4 equatorial; O7 on C6 equatorial; N9 on C10 equatorial; C12 on C11 axial; C14 on C15 equatorial   4.57
4          O1-C2-O3-C4 -2°; C2-O3-C4-C5 -86°; O1-C2-C16-N17 179°; O3 on C4 equatorial; O7 on C6 equatorial; N9 on C10 equatorial; C12 on C11 axial; C14 on C15 equatorial   5.59
5          O1-C2-O3-C4 -2°; C2-O3-C4-C5 -121°; O1-C2-C16-N17 178°; O3 on C4 equatorial; O7 on C6 equatorial; N9 on C10 equatorial; C12 on C11 axial; C14 on C15 equatorial  6.55

O=C(O[C@@H]1C[C@H]2OCN[C@@H]2[C@@H]2CCC[C@@H]21)c1[nH]cc2c1CCCO2:

conformer  shape                                                                                                                                                      ΔE (kJ/mol)
1          O1-C2-O3-C4 -1°; C2-O3-C4-C5 -127°; O1-C2-C16-N17 0°; O3 on C4 axial; O7 on C6 equatorial; N9 on C10 equatorial; C12 on C11 axial; C14 on C15 equatorial   0.00
2          O1-C2-O3-C4 0°; C2-O3-C4-C5 -132°; O1-C2-C16-N17 178°; O3 on C4 axial; O7 on C6 equatorial; N9 on C10 equatorial; C12 on C11 axial; C14 on C15 equatorial  6.76
3          O1-C2-O3-C4 0°; C2-O3-C4-C5 -96°; O1-C2-C16-N17 179°; O3 on C4 axial; O7 on C6 equatorial; N9 on C10 equatorial; C12 on C11 axial; C14 on C15 equatorial   7.06

C1C[C@@H]2CO[C@H]3CCSC[C@@H]3[C@@H]2N1:

conformer  shape                                                                                                                          ΔE (kJ/mol)
1          C2 on C3 equatorial; C7 on C6 equatorial; C10 on C11 equatorial; N13 on C12 axial; O5 on C6 equatorial; C12 on C11 equatorial  0.00
2          differs in other angles                                                                                                        13.46
3          differs in other angles                                                                                                        28.63